Reaction enthalpies from bond strengths (calculated, isolated molecules, 298.15 K, bond dissociation enthalpies in kJ/mol, ±2 kJ/mol):

O=CC1NC(=O)C1c1cccs1 + chloromethane, CCl -> methane, C + O=CC1NC(=O)C1(Cl)c1cccs1; broken H-C in O=CC1NC(=O)C1c1cccs1 349.9, C-Cl in chloromethane, CCl 349.7; formed H-C in methane, C 438.0, C-Cl in O=CC1NC(=O)C1(Cl)c1cccs1 272.3; ΔH 699.6 - 710.3 = -10.7 kJ/mol